Calculated isomers of C15H24N2O3S (isolated molecules, 298.15 K, machine-learned potential, ±4 kJ/mol):

{"isomer": "O=S(=O)(Nc1ccccn1)[C@H]1CCCCC[C@H](CCO)C1", "relative_enthalpy_kj_per_mol": 0}
{"isomer": "CS(=O)(=O)[C@H]1NCCC[C@]1(CCO)CCc1cccnc1", "relative_enthalpy_kj_per_mol": 26}
{"isomer": "O=C(N[C@H]1[C@H](S)CC[C@H]1/C=N\\O)[C@H]1CO[C@@H]2CCCC[C@@H]21", "relative_enthalpy_kj_per_mol": 73}